Calculated conformers (isolated molecules, atoms numbered as in the SMILES, hydrogens last, machine-learned potential, ±0.1 kcal/mol):

**CP(C)/C=C\[C@@H](O)OC(F)(F)F**

conformer  shape                                                                                        ΔE (kcal/mol)
1          C1-P2-C4-C5 115°; C4-C5-C6-O7 132°; C5-C6-O7-H22 -172°; C5-C6-O8-C9 149°; C6-O8-C9-F10 172°  0.00
2          C1-P2-C4-C5 -155°; C4-C5-C6-O7 139°; C5-C6-O7-H22 -172°; C5-C6-O8-C9 150°; C6-O8-C9-F10 51°  0.03
3          C1-P2-C4-C5 -173°; C4-C5-C6-O7 0°; C5-C6-O7-H22 48°; C5-C6-O8-C9 144°; C6-O8-C9-F10 176°     1.07
4          C1-P2-C4-C5 -95°; C4-C5-C6-O7 86°; C5-C6-O7-H22 46°; C5-C6-O8-C9 153°; C6-O8-C9-F10 61°      1.08
5          C1-P2-C4-C5 106°; C4-C5-C6-O7 127°; C5-C6-O7-H22 49°; C5-C6-O8-C9 142°; C6-O8-C9-F10 176°    1.13

**C=Cc1ccc([C@@](CF)(OCc2nnc[nH]2)[C@@H](CC)CN)cc1**

conformer  shape                                                                                            ΔE (kcal/mol)
1          C1-C2-C3-C4 -6°; C5-C6-C7-C8 -159°; C6-C7-C8-F9 57°; C6-C7-O10-C11 -50°; C7-O10-C11-C12 -119°    0.00
2          C1-C2-C3-C4 -170°; C5-C6-C7-C8 23°; C6-C7-C8-F9 160°; C6-C7-O10-C11 -61°; C7-O10-C11-C12 -173°   0.88
3          C1-C2-C3-C4 -175°; C5-C6-C7-C8 -170°; C6-C7-C8-F9 60°; C6-C7-O10-C11 -46°; C7-O10-C11-C12 -123°  2.29
4          C1-C2-C3-C4 0°; C5-C6-C7-C8 -133°; C6-C7-C8-F9 -165°; C6-C7-O10-C11 -173°; C7-O10-C11-C12 -179°  2.96
5          C1-C2-C3-C4 5°; C5-C6-C7-C8 -144°; C6-C7-C8-F9 -76°; C6-C7-O10-C11 -63°; C7-O10-C11-C12 -97°     3.42

**C=Cc1ccc([C@@](CF)(OCc2nnc[nH]2)[C@H](CC)CN)cc1**

conformer  shape                                                                                                                          ΔE (kcal/mol)
1          C1-C2-C3-C4 6°; C5-C6-C7-C8 23°; C6-C7-C8-F9 51°; C6-C7-O10-C11 -63°; C7-O10-C11-C12 162°                                      0.00
2          C1-C2-C3-C4 1°; C5-C6-C7-C8 36°; C6-C7-C8-F9 -177°; C6-C7-O10-C11 -61°; C7-O10-C11-C12 -97°; hydrogen bond N21-H···O10 2.17 Å  1.29
3          C1-C2-C3-C4 -162°; C5-C6-C7-C8 -36°; C6-C7-C8-F9 -46°; C6-C7-O10-C11 79°; C7-O10-C11-C12 -69°                                  1.48
4          C1-C2-C3-C4 -9°; C5-C6-C7-C8 42°; C6-C7-C8-F9 -174°; C6-C7-O10-C11 -62°; C7-O10-C11-C12 -99°                                   2.29
5          C1-C2-C3-C4 178°; C5-C6-C7-C8 15°; C6-C7-C8-F9 -75°; C6-C7-O10-C11 -60°; C7-O10-C11-C12 167°                                   2.32

**CSCCc1cccc(CN)c1**

conformer  shape                                                                                          ΔE (kcal/mol)
1          C1-S2-C3-C4 91°; S2-C3-C4-C5 -61°; C3-C4-C5-C6 -79°; C8-C9-C10-N11 92°; C9-C10-N11-H25 -58°    0.00
2          C1-S2-C3-C4 89°; S2-C3-C4-C5 -63°; C3-C4-C5-C6 102°; C8-C9-C10-N11 135°; C9-C10-N11-H25 -65°   0.31
3          C1-S2-C3-C4 88°; S2-C3-C4-C5 -62°; C3-C4-C5-C6 103°; C8-C9-C10-N11 -85°; C9-C10-N11-H25 -57°   0.36
4          C1-S2-C3-C4 -72°; S2-C3-C4-C5 -179°; C3-C4-C5-C6 -89°; C8-C9-C10-N11 -90°; C9-C10-N11-H25 58°  0.65
5          C1-S2-C3-C4 -71°; S2-C3-C4-C5 -178°; C3-C4-C5-C6 89°; C8-C9-C10-N11 -87°; C9-C10-N11-H25 58°   0.67

**O=[N+]([O-])c1ccc(/C=C(/O)CO)cc1**

conformer  shape                                                                                                                                ΔE (kcal/mol)
1          O1-N2-C4-C5 179°; C6-C7-C8-C9 36°; C8-C9-O10-H18 -166°; C8-C9-C11-O12 147°; C9-C11-O12-H21 -79°; hydrogen bond O10-H···O12 2.03 Å    0.00
2          O1-N2-C4-C5 0°; C6-C7-C8-C9 -35°; C8-C9-O10-H18 164°; C8-C9-C11-O12 -149°; C9-C11-O12-H21 -163°; hydrogen bond O10-H···O12 1.95 Å    0.53
3          O1-N2-C4-C5 -180°; C6-C7-C8-C9 131°; C8-C9-O10-H18 -168°; C8-C9-C11-O12 143°; C9-C11-O12-H21 -74°; hydrogen bond O10-H···O12 2.13 Å  1.61
4          O1-N2-C4-C5 -179°; C6-C7-C8-C9 -41°; C8-C9-O10-H18 1°; C8-C9-C11-O12 -130°; C9-C11-O12-H21 -49°                                      1.96
5          O1-N2-C4-C5 0°; C6-C7-C8-C9 86°; C8-C9-O10-H18 167°; C8-C9-C11-O12 -145°; C9-C11-O12-H21 75°; hydrogen bond O10-H···O12 2.11 Å       2.40

**CC(=O)NCOC(=O)NCC#N**

conformer  shape                                                                                     ΔE (kcal/mol)
1          C1-C2-N4-C5 -173°; C2-N4-C5-O6 89°; N4-C5-O6-C7 68°; C5-O6-C7-O8 1°; O6-C7-N9-C10 167°    0.00
2          C1-C2-N4-C5 -177°; C2-N4-C5-O6 90°; N4-C5-O6-C7 68°; C5-O6-C7-O8 -1°; O6-C7-N9-C10 -170°  0.24
3          C1-C2-N4-C5 -175°; C2-N4-C5-O6 86°; N4-C5-O6-C7 68°; C5-O6-C7-O8 0°; O6-C7-N9-C10 -14°    1.35
4          C1-C2-N4-C5 15°; C2-N4-C5-O6 76°; N4-C5-O6-C7 72°; C5-O6-C7-O8 3°; O6-C7-N9-C10 -171°     2.42